Computed reaction thermochemistry (isolated molecules, 298.15 K, from a machine-learned potential, ±3 kJ/mol):

reaction: heat of reaction (kJ/mol)
- C=CCCC(C=C)C(C)C + ClCl → C=CCCC(C=C)C(C)(C)Cl + Cl: -140.4
- C=CCCC(C=C)C(C)C + BrBr → C=CC(CCC(Br)CBr)C(C)C: -122.3